**Computed conformers (gas phase, atoms numbered as in the SMILES, hydrogens last, machine-learned potential, ±0.4 kJ/mol)**

**O=C(O)CCC(=O)S**

{"conformer": "1", "shape": "O1-C2-O3-H9 -1°; O1-C2-C4-C5 10°; C2-C4-C5-C6 68°; C4-C5-C6-O7 15°; C5-C6-S8-H14 -177°", "relative_energy_kj_per_mol": 0.00}
{"conformer": "2", "shape": "O1-C2-O3-H9 0°; O1-C2-C4-C5 1°; C2-C4-C5-C6 180°; C4-C5-C6-O7 -1°; C5-C6-S8-H14 180°", "relative_energy_kj_per_mol": 2.81}
{"conformer": "3", "shape": "O1-C2-O3-H9 1°; O1-C2-C4-C5 -14°; C2-C4-C5-C6 -69°; C4-C5-C6-O7 -8°; C5-C6-S8-H14 -3°", "relative_energy_kj_per_mol": 3.66}
{"conformer": "4", "shape": "O1-C2-O3-H9 0°; O1-C2-C4-C5 0°; C2-C4-C5-C6 180°; C4-C5-C6-O7 0°; C5-C6-S8-H14 0°", "relative_energy_kj_per_mol": 5.58}
{"conformer": "5", "shape": "O1-C2-O3-H9 -2°; O1-C2-C4-C5 159°; C2-C4-C5-C6 -62°; C4-C5-C6-O7 -10°; C5-C6-S8-H14 177°", "relative_energy_kj_per_mol": 6.24}

**O=C(O)C(=O)/C=C\[C@@H](O)Cl**

{"conformer": "1", "shape": "O1-C2-O3-H11 -180°; O1-C2-C4-O5 179°; C2-C4-C6-C7 -180°; C6-C7-C8-O9 -30°; C7-C8-O9-H15 49°; hydrogen bond O3-H···O5 2.01 Å; hydrogen bond O9-H···O5 1.75 Å", "relative_energy_kj_per_mol": 0.00}
{"conformer": "2", "shape": "O1-C2-O3-H11 -180°; O1-C2-C4-O5 -180°; C2-C4-C6-C7 -175°; C6-C7-C8-O9 148°; C7-C8-O9-H15 -177°; hydrogen bond O3-H···O5 2.00 Å", "relative_energy_kj_per_mol": 1.57}
{"conformer": "3", "shape": "O1-C2-O3-H11 176°; O1-C2-C4-O5 -167°; C2-C4-C6-C7 49°; C6-C7-C8-O9 30°; C7-C8-O9-H15 -168°; hydrogen bond O3-H···O5 2.00 Å", "relative_energy_kj_per_mol": 10.00}
{"conformer": "4", "shape": "O1-C2-O3-H11 0°; O1-C2-C4-O5 175°; C2-C4-C6-C7 -174°; C6-C7-C8-O9 146°; C7-C8-O9-H15 -177°", "relative_energy_kj_per_mol": 12.61}
{"conformer": "5", "shape": "O1-C2-O3-H11 -177°; O1-C2-C4-O5 171°; C2-C4-C6-C7 -40°; C6-C7-C8-O9 109°; C7-C8-O9-H15 -80°; hydrogen bond O3-H···O5 1.96 Å; hydrogen bond O9-H···O1 2.05 Å", "relative_energy_kj_per_mol": 14.83}

**CS[C@@H](O[C@H]1CC[C@@H](C(C)C)CS1)c1c(CO)noc1C=O**

{"conformer": "1", "shape": "C1-S2-C3-O4 -60°; S2-C3-O4-C5 -76°; C3-O4-C5-C6 165°; C7-C8-C9-C10 -168°; S2-C3-C14-C15 -111°; O4 on C5 axial; C9 on C8 equatorial; hydrogen bond O17-H···O4 1.93 Å", "relative_energy_kj_per_mol": 0.00}
{"conformer": "2", "shape": "C1-S2-C3-O4 65°; S2-C3-O4-C5 -141°; C3-O4-C5-C6 179°; C7-C8-C9-C10 68°; S2-C3-C14-C15 107°; O4 on C5 axial; C9 on C8 equatorial", "relative_energy_kj_per_mol": 12.19}
{"conformer": "3", "shape": "C1-S2-C3-O4 64°; S2-C3-O4-C5 -141°; C3-O4-C5-C6 -85°; C7-C8-C9-C10 -175°; S2-C3-C14-C15 -76°; O4 on C5 axial; C9 on C8 equatorial; hydrogen bond O17-H···O4 1.91 Å", "relative_energy_kj_per_mol": 19.03}
{"conformer": "4", "shape": "C1-S2-C3-O4 -58°; S2-C3-O4-C5 -102°; C3-O4-C5-C6 73°; C7-C8-C9-C10 -168°; S2-C3-C14-C15 -102°; O4 on C5 axial; C9 on C8 equatorial; hydrogen bond O17-H···N18 2.18 Å", "relative_energy_kj_per_mol": 25.15}
{"conformer": "5", "shape": "C1-S2-C3-O4 67°; S2-C3-O4-C5 -175°; C3-O4-C5-C6 62°; C7-C8-C9-C10 -166°; S2-C3-C14-C15 95°; O4 on C5 axial; C9 on C8 equatorial", "relative_energy_kj_per_mol": 32.60}

**CS[C@@H](O[C@H]1CC[C@H](C(C)C)CS1)c1c(CO)noc1C=O**

{"conformer": "1", "shape": "C1-S2-C3-O4 -62°; S2-C3-O4-C5 -71°; C3-O4-C5-C6 167°; C7-C8-C9-C10 179°; S2-C3-C14-C15 79°; O4 on C5 axial; C9 on C8 axial", "relative_energy_kj_per_mol": 0.00}
{"conformer": "2", "shape": "C1-S2-C3-O4 63°; S2-C3-O4-C5 -144°; C3-O4-C5-C6 -54°; C7-C8-C9-C10 168°; S2-C3-C14-C15 -75°; O4 on C5 equatorial; C9 on C8 equatorial", "relative_energy_kj_per_mol": 7.51}
{"conformer": "3", "shape": "C1-S2-C3-O4 -64°; S2-C3-O4-C5 -72°; C3-O4-C5-C6 167°; C7-C8-C9-C10 179°; S2-C3-C14-C15 71°; O4 on C5 equatorial; C9 on C8 equatorial; hydrogen bond O17-H···N18 2.16 Å", "relative_energy_kj_per_mol": 10.31}
{"conformer": "4", "shape": "C1-S2-C3-O4 -64°; S2-C3-O4-C5 -93°; C3-O4-C5-C6 80°; C7-C8-C9-C10 178°; S2-C3-C14-C15 -109°; hydrogen bond O17-H···O4 1.92 Å", "relative_energy_kj_per_mol": 10.48}

**FC(F)[C@@H]1C=N1**

{"conformer": "1", "shape": "F1-C2-C4-C5 -112°", "relative_energy_kj_per_mol": 0.00}
{"conformer": "2", "shape": "F1-C2-C4-C5 14°", "relative_energy_kj_per_mol": 4.06}